**Vibrations, computed (isolated molecules, harmonic)**

C=C[C@@H](CF)S/C=C\F, C6H8F2S

Frequencies (harmonic, cm-1): 32, 80, 95, 125, 162, 190, 231, 274, 332, 399, 466, 521, 637, 659, 746, 788, 839, 873, 894, 945, 1017, 1023, 1052, 1060, 1073, 1179, 1215, 1240, 1272, 1331, 1362, 1368, 1419, 1460, 1519, 1682, 1687, 3059, 3068, 3130, 3156, 3169, 3189, 3235, 3248
Zero-point energy: 338 kJ/mol
Entropy at 298.15 K (vibrations below 60 cm^-1 counted as 60): 419.1 J/(mol K)
Rotational constants (GHz): 2.357, 0.716, 0.671

NS(=O)(=O)c1cc(C(F)(F)F)cc2[nH]cc(F)c12, C9H6F4N2O2S

Frequencies (harmonic, cm-1): 15, 56, 82, 90, 113, 156, 187, 224, 240, 263, 274, 294, 313, 331, 368, 381, 435, 441, 480, 492, 517, 537, 549, 575, 594, 606, 614, 639, 681, 681, 726, 768, 795, 805, 868, 898, 900, 927, 991, 1083, 1088, 1108, 1120, 1182, 1198, 1212, 1231, 1250, 1309, 1354, 1370, 1398, 1428, 1446, 1480, 1551, 1588, 1606, 1628, 1676, 3211, 3217, 3283, 3543, 3668, 3690
Zero-point energy: 406 kJ/mol
Entropy at 298.15 K (vibrations below 60 cm^-1 counted as 60): 517.9 J/(mol K)
Rotational constants (GHz): 0.570, 0.289, 0.206

O=C=NCCO, C3H5NO2

Frequencies (harmonic, cm-1): 22, 116, 172, 303, 380, 507, 595, 649, 810, 893, 1010, 1102, 1118, 1230, 1277, 1382, 1395, 1437, 1461, 1492, 1512, 2328, 3030, 3052, 3108, 3117, 3820
Zero-point energy: 223 kJ/mol
Entropy at 298.15 K (vibrations below 60 cm^-1 counted as 60): 337.7 J/(mol K)
Rotational constants (GHz): 12.794, 1.631, 1.503